## Acidities (calculated, isolated molecules, 298.15 K, from a machine-learned potential, ±0.5 kcal/mol)

### CC(=O)CNCC1CC1

| ion formed | atom | deprotonation enthalpy (kcal/mol) |
| --- | --- | --- |
| [CH2-]C(=O)CNCC1CC1 | C | 362.1 |
| CC(=O)[CH-]NCC1CC1 | C | 363.2 |
| CC(=O)C[N-]CC1CC1 | N | 378.5 |

### O=C1OCCC1[SiH3]

| ion formed | atom | deprotonation enthalpy (kcal/mol) |
| --- | --- | --- |
| O=C1OCC[C-]1[SiH3] | C | 353.9 |

### COC1CCC(=O)N1

| ion formed | atom | deprotonation enthalpy (kcal/mol) |
| --- | --- | --- |
| COC1CCC(=O)[N-]1 | N | 356.5 |
| COC1C[CH-]C(=O)N1 | C | 374.6 |

### COCNOC(C)=O

| ion formed | atom | deprotonation enthalpy (kcal/mol) |
| --- | --- | --- |
| COC[N-]OC(C)=O | N | 363.0 |
| [CH2-]C(=O)ONCOC | C | 365.5 |